**Computed effects of one substituent (isolated molecules, 298.15 K, ±2 kJ/mol)**

Bond dissociation enthalpy:

substituent: molecule, product, bond dissociation enthalpy (kJ/mol)
methylthio: CSC(O)C(=O)OCC(=O)O, CSC(O)C([O])=O + [CH2]C(=O)O, 335.2
acetoxy: CC(=O)OC(O)C(=O)OCC(=O)O, CC(=O)OC(O)C([O])=O + [CH2]C(=O)O, 349.9
aminomethyl: NCC(O)C(=O)OCC(=O)O, NCC(O)C([O])=O + [CH2]C(=O)O, 352.7
benzyl: O=C(O)COC(=O)C(O)Cc1ccccc1, [CH2]C(=O)O + [O]C(=O)C(O)Cc1ccccc1, 354.7
acetyl: CC(=O)C(O)C(=O)OCC(=O)O, CC(=O)C(O)C([O])=O + [CH2]C(=O)O, 356.5
H: O=C(O)COC(=O)CO, [CH2]C(=O)O + [O]C(=O)CO, 358.6
trifluoromethyl: O=C(O)COC(=O)C(O)C(F)(F)F, [CH2]C(=O)O + [O]C(=O)C(O)C(F)(F)F, 362.7
nitro: O=C(O)COC(=O)C(O)[N+](=O)[O-], [CH2]C(=O)O + [O]C(=O)C(O)[N+](=O)[O-], 365.1

vinyl: C=CCCCCCC(C)C, [CH2]C=C + [CH2]CCCC(C)C, 311.7
phenyl: CC(C)CCCCCc1ccccc1, [CH2]CCCC(C)C + [CH2]c1ccccc1, 323.0
acetamido: CC(=O)NCCCCCC(C)C, [CH2]NC(C)=O + [CH2]CCCC(C)C, 347.1
mercapto: CC(C)CCCCCS, [CH2]CCCC(C)C + [CH2]S, 347.2
cyano: CC(C)CCCCCC#N, [CH2]CCCC(C)C + [CH2]C#N, 349.7
chloro: CC(C)CCCCCCl, [CH2]CCCC(C)C + [CH2]Cl, 370.9
bromo: CC(C)CCCCCBr, [CH2]CCCC(C)C + [CH2]Br, 376.0
methylsulfonyl: CC(C)CCCCCS(C)(=O)=O, [CH2]CCCC(C)C + [CH2]S(C)(=O)=O, 388.3

Deprotonation enthalpy:

substituent: molecule, product, deprotonation enthalpy (kJ/mol)
carboxy: C=CC(N)C(=O)NCC(=O)O, C=C[C-](N)C(=O)NCC(=O)O, 1415.4
methylsulfonyl: C=CC(N)C(=O)NCS(C)(=O)=O, C=C[C-](N)C(=O)NCS(C)(=O)=O, 1437.3
bromo: C=CC(N)C(=O)NCBr, C=C[C-](N)C(=O)NCBr, 1442.3
methylthio: C=CC(N)C(=O)NCSC, C=C[C-](N)C(=O)NCSC, 1473.8
methoxy: C=CC(N)C(=O)NCOC, C=C[C-](N)C(=O)NCOC, 1477.5
benzyl: C=CC(N)C(=O)NCCc1ccccc1, C=C[C-](N)C(=O)NCCc1ccccc1, 1487.4
tert-butyl: C=CC(N)C(=O)NCC(C)(C)C, C=C[C-](N)C(=O)NCC(C)(C)C, 1495.0
cyclopropyl: C=CC(N)C(=O)NCC1CC1, C=C[C-](N)C(=O)NCC1CC1, 1495.8